**Computed conformers of Nc1nncnc1OC(=O)c1cccc2snnc12 (gas phase, atoms numbered as in the SMILES, hydrogens last, machine-learned potential, ±0.004 eV)**

| conformer | shape | energy above the lowest (eV) |
| --- | --- | --- |
| 1 | H20-N1-C2-N3 13°; N6-C7-O8-C9 81°; C7-O8-C9-O10 -10°; O8-C9-C11-C12 141°; hydrogen bond N1-H···N18 2.20 Å | 0.000 |
| 2 | H20-N1-C2-N3 -152°; N6-C7-O8-C9 28°; C7-O8-C9-O10 -137°; O8-C9-C11-C12 -154° | 0.077 |
| 3 | H20-N1-C2-N3 138°; N6-C7-O8-C9 -125°; C7-O8-C9-O10 0°; O8-C9-C11-C12 -33°; hydrogen bond N1-H···O10 2.12 Å | 0.135 |
| 4 | H20-N1-C2-N3 -8°; N6-C7-O8-C9 126°; C7-O8-C9-O10 0°; O8-C9-C11-C12 157°; hydrogen bond N1-H···O10 2.12 Å | 0.147 |